## Geometry of OCC/C=C/C=C\Cc1ccccc1, C13H16O (computed, isolated molecules, Å, at the energy minimum)

30
OCC/C=C/C=C\Cc1ccccc1 C13H16O
C -1.240 -1.428 -0.612
H -0.366 4.463 3.508
H 0.243 2.271 2.665
H 0.306 -5.694 -1.736
H 2.678 -5.033 -1.478
H -1.290 -0.370 -2.537
H 0.028 3.421 -0.189
C 2.206 -3.005 -0.946
H 1.443 -1.057 -0.467
O -0.392 5.356 1.634
H -2.205 -1.900 -0.804
H -1.232 -1.148 0.441
H -1.000 6.047 1.899
C -0.146 -2.441 -0.868
H -0.661 1.793 -1.836
C -1.100 -0.213 -1.481
C -0.402 1.422 0.273
H -1.645 3.895 2.415
C -0.027 2.669 0.590
C -0.733 1.015 -1.083
C 1.195 -2.077 -0.732
C -0.604 4.223 2.468
C 0.560 -4.682 -1.452
H 3.239 -2.708 -0.834
C 0.309 3.115 1.976
C -0.450 -3.750 -1.232
H 1.335 3.492 2.011
C 1.891 -4.312 -1.307
H -0.453 0.678 1.061
H -1.486 -4.043 -1.344

Rotational constants (GHz): 1.957, 0.212, 0.201